## Computed conformers of O=C(C[C@@H]1CO1)C[C@@H](O)C1CC1 (isolated molecules, atoms numbered as in the SMILES, hydrogens last, machine-learned potential, ±0.4 kJ/mol)

| conformer | shape | relative energy (kJ/mol) |
| --- | --- | --- |
| 1 | O1-C2-C3-C4 89°; C2-C3-C4-C5 144°; O1-C2-C7-C8 -9°; C2-C7-C8-O9 61°; C7-C8-O9-H21 -62°; hydrogen bond O9-H···O1 2.09 Å | 0.00 |
| 2 | O1-C2-C3-C4 92°; C2-C3-C4-C5 144°; O1-C2-C7-C8 -9°; C2-C7-C8-O9 61°; C7-C8-O9-H21 -61°; hydrogen bond O9-H···O1 2.09 Å | 0.30 |
| 3 | O1-C2-C3-C4 4°; C2-C3-C4-C5 -94°; O1-C2-C7-C8 -7°; C2-C7-C8-O9 61°; C7-C8-O9-H21 -64°; hydrogen bond O9-H···O1 2.08 Å | 2.48 |
| 4 | O1-C2-C3-C4 -85°; C2-C3-C4-C5 37°; O1-C2-C7-C8 12°; C2-C7-C8-O9 -60°; C7-C8-O9-H21 62°; hydrogen bond O9-H···O1 2.09 Å | 4.31 |